Calculated geometry (isolated molecules, Å, at the energy minimum)

CN[C@]1(Cc2ccccc2)CN[C@](C(C)=O)(S(N)(=O)=O)C1, C14H21N3O3S:

Rotational constants (GHz): 0.477, 0.211, 0.174

42
C14H21N3O3S
C 2.8181 -0.5346 2.1130
N 2.1721 0.2089 1.0342
C 0.7565 -0.1035 0.7620
C -0.1145 0.1168 2.0200
C -1.6041 0.0311 1.8260
C -2.2810 -1.1823 1.9555
C -3.6550 -1.2592 1.7547
C -4.3773 -0.1173 1.4279
C -3.7187 1.1020 1.3132
C -2.3450 1.1726 1.5140
C 0.6231 -1.5093 0.1787
N 1.0739 -1.3910 -1.2132
C 0.8087 -0.0438 -1.6664
C -0.2732 -0.0140 -2.7649
C -0.6018 1.3045 -3.4005
O -0.8411 -1.0415 -3.0550
S 2.3416 0.6496 -2.4177
N 3.5855 0.0059 -1.5949
O 2.3308 2.0607 -2.1777
O 2.4024 0.1388 -3.7537
C 0.3386 0.7535 -0.4350
H 3.8375 -0.1685 2.2167
H 2.8746 -1.5895 1.8537
H 2.3247 -0.4441 3.0842
H 2.2290 1.1996 1.2419
H 0.1855 -0.6132 2.7737
H 0.1367 1.1033 2.4194
H -1.7296 -2.0747 2.2242
H -4.1607 -2.2089 1.8579
H -5.4449 -0.1749 1.2720
H -4.2733 1.9978 1.0722
H -1.8400 2.1273 1.4332
H -0.4257 -1.8121 0.2367
H 1.2190 -2.2448 0.7177
H 0.5720 -2.0319 -1.8174
H 0.1671 1.5264 -4.1407
H -0.5908 2.1130 -2.6721
H -1.5682 1.2340 -3.8900
H 3.3812 0.0969 -0.5940
H 3.6586 -0.9750 -1.8358
H 0.7564 1.7587 -0.4096
H -0.7487 0.8328 -0.4642

CN[C@]1(Cc2ccccc2)CN[C@@](C(C)=O)(S(N)(=O)=O)C1, C14H21N3O3S:

Rotational constants (GHz): 0.392, 0.285, 0.206

42
C14H21N3O3S
C -2.1731 1.4714 -2.5621
N -1.9771 1.7552 -1.1480
C -1.1992 0.7816 -0.3791
C -1.9878 -0.5439 -0.3861
C -1.3490 -1.7084 0.3233
C -0.6773 -2.6904 -0.4093
C -0.0766 -3.7779 0.2197
C -0.1407 -3.9013 1.6034
C -0.8191 -2.9390 2.3451
C -1.4203 -1.8576 1.7097
C -1.0352 1.3664 1.0360
N 0.3394 1.0662 1.4420
C 1.1541 1.1358 0.2477
C 1.6259 2.5736 -0.0721
C 2.6445 2.7875 -1.1548
O 1.1459 3.4906 0.5551
S 2.6239 0.1077 0.5319
N 2.0896 -1.2756 1.1880
O 3.3678 0.8048 1.5325
O 3.2073 -0.2214 -0.7313
C 0.2624 0.5869 -0.8741
H -2.9122 0.6844 -2.6951
H -1.2607 1.1744 -3.0941
H -2.5646 2.3663 -3.0402
H -1.5454 2.6643 -1.0440
H -2.1491 -0.8377 -1.4239
H -2.9687 -0.3290 0.0411
H -0.6340 -2.6087 -1.4885
H 0.4322 -4.5275 -0.3702
H 0.3235 -4.7428 2.0974
H -0.8886 -3.0353 3.4195
H -1.9575 -1.1286 2.3007
H -1.2126 2.4436 0.9910
H -1.7438 0.9401 1.7433
H 0.6672 1.7530 2.1117
H 2.5281 2.0843 -1.9755
H 2.5838 3.8149 -1.5003
H 3.6314 2.6101 -0.7252
H 1.6443 -1.8882 0.5161
H 1.4880 -1.1001 1.9836
H 0.4946 -0.4620 -1.0540
H 0.4388 1.1123 -1.8109

CN[C@]1(Cl)C[C@@H](C(C)=O)ON1, C6H11ClN2O2:

Rotational constants (GHz): 1.627, 0.695, 0.678

22
C6H11ClN2O2
C 2.6182 -1.5909 -0.6949
N 2.3649 -0.2605 -0.1550
C 1.0245 0.0137 0.1733
Cl 0.4038 -1.0211 1.5751
C 0.0200 -0.1195 -0.9607
C -1.0680 0.8502 -0.5105
C -2.2998 0.1450 0.0563
C -2.8675 0.6534 1.3461
O -2.7889 -0.7617 -0.5793
O -0.4719 1.7052 0.4858
N 0.9146 1.3898 0.6066
H 3.6843 -1.6911 -0.8773
H 2.2917 -2.3872 -0.0218
H 2.1021 -1.7018 -1.6456
H 2.9461 -0.0837 0.6541
H 0.5048 0.2225 -1.8748
H -0.3732 -1.1206 -1.1041
H -1.4179 1.4686 -1.3414
H -2.1386 0.5035 2.1406
H -3.7901 0.1257 1.5642
H -3.0425 1.7272 1.2810
H 1.3835 1.9333 -0.1179